Computed forces (±0.2 kcal/mol/Å), one bond to hydrogen stretched or pressed. Atoms in the order of the SMILES, hydrogens last

molecule,bond,relaxed length (Å),length (Å),"force on H, away from its neighbour (kcal/mol/Å)",energy above the relaxed shape (kcal/mol)
C=C/C(Cc1ccc(C)cc1)=N/C,C4–H17,1.090,1.418,-101.6,22.6
CSc1ccc([S@](C)=O)s1,C8–H16,1.089,1.416,-104.9,23.2
C#CC(=O)CCC(=O)C#N,C6–H15,1.090,1.308,-91.4,12.2
CSCc1ccc(Cl)cc1,C9–H18,1.080,0.995,89.3,3.5